# Vibrations (computed, gas phase, harmonic)

## CC(C)(C)NC(=O)Nc1ccco1, C9H14N2O2

Vibrational wavenumbers, cm⁻¹: 28, 32, 70, 78, 115, 181, 220, 263, 269, 285, 325, 345, 372, 391, 428, 435, 459, 476, 493, 610, 619, 697, 754, 772, 801, 819, 842, 885, 897, 936, 940, 949, 968, 973, 1030, 1061, 1066, 1082, 1107, 1185, 1222, 1248, 1270, 1276, 1283, 1326, 1400, 1401, 1406, 1427, 1454, 1479, 1496, 1499, 1501, 1513, 1531, 1548, 1567, 1663, 1770, 3030, 3037, 3041, 3104, 3111, 3114, 3127, 3144, 3148, 3261, 3271, 3291, 3612, 3622
Zero-point energy: 142.2 kcal/mol
Entropy at 298.15 K (vibrations below 60 cm^-1 counted as 60): 478.6 J/(mol K)
Rotational constants (GHz): 1.449, 0.478, 0.425

## C#CC[SiH2]OCC, C5H10OSi

Vibrational wavenumbers, cm⁻¹: 35, 51, 67, 121, 189, 240, 268, 330, 384, 428, 582, 616, 649, 671, 733, 770, 811, 820, 931, 959, 968, 988, 1128, 1144, 1172, 1189, 1196, 1326, 1404, 1434, 1440, 1492, 1506, 1530, 2166, 2238, 2272, 3018, 3035, 3047, 3073, 3086, 3127, 3136, 3465
Zero-point energy: 84.7 kcal/mol
Entropy at 298.15 K (vibrations below 60 cm^-1 counted as 60): 406.8 J/(mol K)
Rotational constants (GHz): 2.986, 1.382, 1.007

## Cl[C@@H](CCBr)C1CCC1, C7H12BrCl

Vibrational wavenumbers, cm⁻¹: 35, 62, 90, 129, 144, 200, 267, 321, 369, 422, 461, 591, 640, 695, 784, 799, 847, 911, 941, 949, 965, 991, 1004, 1065, 1099, 1129, 1149, 1179, 1206, 1221, 1239, 1260, 1262, 1270, 1284, 1290, 1302, 1338, 1384, 1417, 1466, 1483, 1484, 1491, 1517, 3031, 3052, 3055, 3063, 3072, 3078, 3093, 3110, 3117, 3128, 3139, 3177
Zero-point energy: 111.9 kcal/mol
Entropy at 298.15 K (vibrations below 60 cm^-1 counted as 60): 429.2 J/(mol K)
Rotational constants (GHz): 1.443, 0.464, 0.393